## Geometry and vibrations of C[C@@H](COB(O)[C@]1(C)CCCS[C@@H]1P(C)C)OC(F)(F)F, C12H23BF3O3PS, calculated (gas phase, Å, at the energy minimum)

Harmonic vibrations (cm^-1): 17, 23, 26, 42, 60, 71, 86, 93, 114, 154, 168, 175, 190, 192, 198, 206, 231, 232, 247, 248, 279, 282, 288, 299, 313, 323, 335, 357, 366, 405, 446, 453, 469, 477, 561, 578, 605, 627, 650, 659, 680, 692, 696, 714, 722, 753, 791, 832, 836, 846, 860, 885, 904, 914, 924, 944, 950, 971, 976, 989, 1002, 1019, 1056, 1070, 1095, 1106, 1128, 1144, 1156, 1161, 1176, 1184, 1216, 1232, 1272, 1273, 1291, 1313, 1315, 1325, 1326, 1331, 1348, 1373, 1383, 1394, 1400, 1405, 1410, 1426, 1445, 1465, 1469, 1474, 1478, 1484, 1492, 1494, 1495, 1500, 1506, 1512, 1520, 2992, 3024, 3025, 3029, 3030, 3032, 3038, 3043, 3052, 3056, 3080, 3084, 3102, 3104, 3110, 3111, 3114, 3128, 3130, 3136, 3148, 3154, 3868
Zero-point energy: 224.0 kcal/mol
Entropy at 298.15 K (vibrations below 60 cm^-1 counted as 60): 679.2 J/(mol K)
Rotational constants (GHz): 0.453, 0.150, 0.134

44
C[C@@H](COB(O)[C@]1(C)CCCS[C@@H]1P(C)C)OC(F)(F)F C12H23BF3O3PS
H 2.22 0.80 2.34
F 4.47 -1.00 -0.33
H 1.14 -2.46 -3.56
C 1.84 -0.33 -1.95
S -2.95 -0.07 1.85
H 0.48 -2.77 -1.95
C 1.39 -2.75 -2.54
H 0.19 -1.49 2.92
B -0.03 0.89 -1.06
C 3.86 -2.18 -0.17
C 1.49 0.64 1.55
H 0.70 -0.37 4.19
H 1.63 -0.35 1.12
C -1.44 0.85 -0.32
H -1.00 -0.92 0.84
C -0.07 -0.58 3.45
H -4.12 1.84 -0.13
H -1.32 2.85 0.51
O 2.59 -2.16 -0.57
H -3.34 -0.10 -0.86
H 3.31 -1.78 -2.48
H -2.06 2.76 -1.09
H 2.54 0.32 -1.42
C -3.39 2.32 0.52
F 3.90 -2.50 1.11
H -3.69 3.37 0.61
H -2.75 2.21 2.58
F 4.60 -3.07 -0.85
C -2.35 0.04 -1.27
C -2.00 2.27 -0.12
H -2.44 0.56 -2.23
H -1.02 -0.71 3.97
P -0.17 0.85 2.31
H 0.10 2.82 -1.27
H 1.76 0.01 -2.98
C 2.36 -1.75 -1.94
H 1.68 1.40 0.78
O 0.57 -0.30 -1.32
H -1.92 -0.94 -1.46
H 1.83 -3.74 -2.55
H -4.42 1.69 2.32
O 0.58 2.03 -1.50
C -1.32 0.10 1.03
C -3.42 1.68 1.90